Computed vibrations (gas phase, harmonic)

Fc1cccc(-c2ccccc2)c1, C12H9F

Harmonic vibrations (cm^-1): 58, 89, 112, 242, 257, 297, 344, 412, 429, 472, 517, 532, 613, 621, 630, 705, 710, 726, 771, 803, 860, 893, 897, 909, 938, 990, 991, 1007, 1015, 1021, 1044, 1065, 1100, 1103, 1174, 1176, 1202, 1216, 1287, 1316, 1328, 1340, 1358, 1458, 1491, 1518, 1544, 1623, 1640, 1652, 1662, 3179, 3182, 3190, 3192, 3199, 3205, 3208, 3210, 3222
Zero-point energy: 108.6 kcal/mol
Entropy at 298.15 K (vibrations below 60 cm^-1 counted as 60): 410.4 J/(mol K)
Rotational constants (GHz): 2.064, 0.445, 0.380

CS(=O)(=O)C(=O)CCC(=O)c1ccc(F)cc1, C11H11FO4S

Harmonic vibrations (cm^-1): 16, 25, 29, 47, 95, 113, 118, 160, 173, 192, 232, 265, 293, 305, 329, 346, 374, 405, 421, 473, 490, 505, 522, 544, 571, 607, 640, 711, 726, 744, 772, 832, 840, 859, 938, 958, 971, 972, 980, 998, 1008, 1030, 1033, 1082, 1116, 1175, 1182, 1200, 1238, 1272, 1274, 1322, 1333, 1351, 1370, 1384, 1404, 1443, 1448, 1452, 1459, 1460, 1550, 1639, 1653, 1744, 1795, 3052, 3058, 3069, 3097, 3112, 3174, 3191, 3203, 3208, 3221, 3222
Zero-point energy: 129.5 kcal/mol
Entropy at 298.15 K (vibrations below 60 cm^-1 counted as 60): 545.2 J/(mol K)
Rotational constants (GHz): 1.507, 0.149, 0.145

COC(=O)BCc1ccc(C)cc1, C10H13BO2

Harmonic vibrations (cm^-1): 12, 29, 43, 78, 108, 132, 152, 165, 230, 278, 310, 332, 385, 412, 417, 463, 515, 592, 617, 649, 718, 724, 811, 821, 829, 856, 858, 917, 969, 992, 998, 1001, 1025, 1041, 1064, 1090, 1130, 1141, 1156, 1180, 1201, 1209, 1221, 1244, 1305, 1330, 1349, 1418, 1444, 1470, 1476, 1494, 1496, 1501, 1506, 1543, 1615, 1656, 1734, 2666, 3039, 3061, 3098, 3106, 3130, 3140, 3169, 3170, 3176, 3177, 3187, 3202
Zero-point energy: 132.6 kcal/mol
Entropy at 298.15 K (vibrations below 60 cm^-1 counted as 60): 485.6 J/(mol K)
Rotational constants (GHz): 1.540, 0.413, 0.377

C#CCCN(C)/C=C/S(C)(=O)=O, C8H13NO2S

Harmonic vibrations (cm^-1): 27, 34, 62, 101, 118, 151, 178, 198, 225, 264, 295, 309, 324, 335, 368, 406, 470, 506, 522, 543, 584, 665, 669, 734, 769, 820, 843, 890, 948, 976, 983, 999, 1019, 1065, 1111, 1148, 1162, 1212, 1220, 1263, 1311, 1350, 1356, 1362, 1368, 1396, 1440, 1462, 1463, 1465, 1480, 1496, 1496, 1526, 1673, 2180, 3012, 3046, 3053, 3059, 3088, 3090, 3116, 3135, 3163, 3175, 3192, 3225, 3457
Zero-point energy: 127.4 kcal/mol
Entropy at 298.15 K (vibrations below 60 cm^-1 counted as 60): 488.8 J/(mol K)
Rotational constants (GHz): 1.435, 0.470, 0.407